# Bonds broken and formed (computed, isolated molecules, 298.15 K, bond dissociation enthalpies in kcal/mol, from a machine-learned potential, ±0.6 kcal/mol)

CC(=O)Nc1cccc(C(C)C)c1 + chlorine, ClCl -> CC(=O)Nc1cccc(Cl)c1 + CC(C)Cl
Broken: C-C in CC(=O)Nc1cccc(C(C)C)c1 101.0, Cl-Cl in chlorine, ClCl 57.8
Formed: C-Cl in CC(=O)Nc1cccc(Cl)c1 96.7, C-Cl in CC(C)Cl 85.3
ΔH = 158.8 - 182.0 = -23.2 kcal/mol

CC(=O)Nc1cccc(F)c1 + water, O -> CC(=O)NO + fluorobenzene, Fc1ccccc1
Broken: N-C in CC(=O)Nc1cccc(F)c1 109.9, O-H in water, O 118.6
Formed: N-O in CC(=O)NO 70.3, C-H in fluorobenzene, Fc1ccccc1 112.9
ΔH = 228.5 - 183.2 = 45.3 kcal/mol